Calculated reaction energies (isolated molecules, 298.15 K, ±2 kJ/mol)

reaction: type | heat of reaction (kJ/mol) | Gibbs energy of reaction (kJ/mol)
- CC(C)CC=CO + C=CC=C = CC(C)CC1CC=CCC1O: Diels-Alder reaction with 1,3-butadiene | -155.8 | -93.4
- CC(C)CC=CO + C = CC + CCCC=CO: exchange of groups with methane | 19.7 | 15.3
- CC(C)CC=CO + Br = CC(C)CCC(O)Br: addition of hydrogen bromide to the C=C bond | -67.7 | -23.6
- CC(C)CC=CO + C = CC(C)C + CC=CO: exchange of groups with methane | 12.7 | 4.2